Reaction energies, calculated (gas phase, 298.15 K, from a machine-learned potential, ±3 kJ/mol):

reaction,type,ΔH (kJ/mol)
CCCCC(C)[N+](=O)[O-] + C ⇌ CCC + CCC(C)[N+](=O)[O-],exchange of groups with methane,11.8
CCCCC(C)[N+](=O)[O-] + C ⇌ CC(C)[N+](=O)[O-] + CCCC,exchange of groups with methane,14.1
CCCCC(C)[N+](=O)[O-] + 3 [H][H] ⇌ CCCCC(C)N + 2 O,reduction of the nitro group with hydrogen,-422.5
CCCCC(C)[N+](=O)[O-] + ClCl ⇌ CCCCC(C)(Cl)[N+](=O)[O-] + Cl,chlorination of a saturated carbon,-108.3
CCCCC(C)[N+](=O)[O-] + ClCl ⇌ CC(CCCCCl)[N+](=O)[O-] + Cl,chlorination of a saturated carbon,-118.5
CCCCC(C)c1ccccc1 + O[N+](=O)[O-] ⇌ CCCCC(C)c1ccc([N+](=O)[O-])cc1 + O,nitration of the aromatic ring with nitric acid,-130.9
CCCCC(C)c1ccccc1 + ClCl ⇌ CCCCC(C)c1cccc(Cl)c1 + Cl,chlorination of the aromatic ring,-124.7
CCCCC(C)c1ccccc1 + ClCl ⇌ CCCCC(CCl)c1ccccc1 + Cl,chlorination of a saturated carbon,-119.6
CCCCC(C)c1ccccc1 + ClCl ⇌ CC(Cl)CCC(C)c1ccccc1 + Cl,chlorination of a saturated carbon,-133.5
CCCCC(C)c1ccccc1 + ClCl ⇌ CCCCC(C)c1ccccc1Cl + Cl,chlorination of the aromatic ring,-121.9
CCCCC(C)c1ccccc1 + C ⇌ CC + CCCCCc1ccccc1,exchange of groups with methane,16.8
CCCCC(C)c1ccccc1 + O[N+](=O)[O-] ⇌ CCCCC(C)c1ccccc1[N+](=O)[O-] + O,nitration of the aromatic ring with nitric acid,-110.9
COC(=O)C(C)CCBr + N ⇌ COC(=O)C(C)CCN + Br,exchange of bromine for amino,23.3
COC(=O)C(C)CCBr + ClCl ⇌ COC(=O)C(CCl)CCBr + Cl,chlorination of a saturated carbon,-112.4
COC(=O)C(C)CCBr + C ⇌ CC + COC(=O)CCCBr,exchange of groups with methane,15.0
COC(=O)C(C)CCBr ⇌ C=CC(C)C(=O)OC + Br,loss of hydrogen bromide,78.5
COC(=O)C(C)CCBr + Cl ⇌ COC(=O)C(C)CCCl + Br,exchange of bromine for chlorine,9.2
COC(=O)C(C)CCBr + C ⇌ CBr + CCC(C)C(=O)OC,exchange of groups with methane,20.7
COC(=O)C(C)CCBr + ClCl ⇌ CC(CCBr)C(=O)OCCl + Cl,chlorination of a saturated carbon,-117.4
COC(=O)C(C)CCBr + O ⇌ CC(CCBr)C(=O)O + CO,hydrolysis of the C(=O)-O bond,21.2
COC(=O)C(C)CCC#N + C ⇌ CCC(=O)OC + CCCC#N,exchange of groups with methane,17.1
COC(=O)C(C)CCC#N + O ⇌ COC(=O)C(C)CCC(N)=O,addition of water to the C≡N bond,-75.5
COC(=O)C(C)CCC#N + C ⇌ CCC#N + COC(=O)C(C)C,exchange of groups with methane,15.5
COC(=O)C(C)CCC#N + O ⇌ CC(CCC#N)C(=O)O + CO,hydrolysis of the C(=O)-O bond,21.6
COC(=O)C(C)CCC#N + ClCl ⇌ COC(=O)C(C)(Cl)CCC#N + Cl,chlorination of a saturated carbon,-113.5
COC(=O)C(C)CCC#N + ClCl ⇌ COC(=O)C(C)C(Cl)CC#N + Cl,chlorination of a saturated carbon,-117.4
COC(=O)C(C)CCC(=O)O + ClCl ⇌ CC(CCC(=O)O)C(=O)OCCl + Cl,chlorination of a saturated carbon,-115.5
COC(=O)C(C)CCC(=O)O + CN ⇌ CNC(=O)CCC(C)C(=O)OC + O,condensation of the acid with methylamine,-32.2
COC(=O)C(C)CCC(=O)O + C ⇌ CCCCC(=O)O + COC(C)=O,exchange of groups with methane,17.7
COC(=O)C(C)CCC(=O)O + CO ⇌ COC(=O)CCC(C)C(=O)OC + O,esterification with methanol,-19.1
COC(=O)C(C)CCC(=O)O + O ⇌ CC(CCC(=O)O)C(=O)O + CO,hydrolysis of the C(=O)-O bond,20.7
COC(=O)C(C)CCC(=O)O ⇌ CCC(C)C(=O)OC + O=C=O,loss of carbon dioxide,-24.7
COC(=O)C(C)CCC(=O)O + C ⇌ CCC(=O)O + COC(=O)C(C)C,exchange of groups with methane,13.9
COC(=O)C(C)CCC(=O)O + ClCl ⇌ COC(=O)C(CCl)CCC(=O)O + Cl,chlorination of a saturated carbon,-115.6
COC(=O)C(C)CCC(C)=O + O ⇌ CC(=O)CCC(C)C(=O)O + CO,hydrolysis of the C(=O)-O bond,22.5
COC(=O)C(C)CCC(C)=O + CO ⇌ COC(=O)C(C)CCC(C)(O)OC,addition of methanol to the carbonyl group,-27.5
COC(=O)C(C)CCC(C)=O + ClCl ⇌ COC(=O)C(C)(Cl)CCC(C)=O + Cl,chlorination of a saturated carbon,-121.8
COC(=O)C(C)CCC(C)=O + ClCl ⇌ COC(=O)C(C)CC(Cl)C(C)=O + Cl,chlorination of a saturated carbon,-116.0
COC(=O)C(C)CCC(C)=O + C ⇌ CC + COC(=O)C(C)CCC=O,exchange of groups with methane,46.3
COC(=O)C(C)CCC(C)=O + CN ⇌ CN=C(C)CCC(C)C(=O)OC + O,imine formation with methylamine,4.8
COC(=O)C(C)CCC(C)=O + C ⇌ CCC(=O)OC + CCCC(C)=O,exchange of groups with methane,20.7
COC(=O)C(C)CCC(C)=O + C#N ⇌ COC(=O)C(C)CCC(C)(O)C#N,addition of hydrogen cyanide to the carbonyl group,-35.8